**Conformers (computed, isolated molecules, atoms numbered as in the SMILES, hydrogens last, machine-learned potential, ±0.1 kcal/mol)**

**CC(=O)N/C=C\N(C)CCN**

conformer,shape,energy above the lowest (kcal/mol)
1,C1-C2-N4-C5 -178°; C2-N4-C5-C6 -180°; C5-C6-N7-C8 -165°; C6-N7-C9-C10 -140°; N7-C9-C10-N11 56°; hydrogen bond N4-H···N11 2.08 Å,0.00
2,C1-C2-N4-C5 -175°; C2-N4-C5-C6 -178°; C5-C6-N7-C8 -148°; C6-N7-C9-C10 -162°; N7-C9-C10-N11 58°,4.07
3,C1-C2-N4-C5 176°; C2-N4-C5-C6 -180°; C5-C6-N7-C8 -94°; C6-N7-C9-C10 -163°; N7-C9-C10-N11 60°,4.49
4,C1-C2-N4-C5 171°; C2-N4-C5-C6 173°; C5-C6-N7-C8 -46°; C6-N7-C9-C10 -61°; N7-C9-C10-N11 -58°; hydrogen bond N4-H···N11 2.09 Å,5.31
5,C1-C2-N4-C5 175°; C2-N4-C5-C6 178°; C5-C6-N7-C8 148°; C6-N7-C9-C10 -66°; N7-C9-C10-N11 178°,5.72

**C[S@](=O)CC=C=Cc1ccncc1**

conformer,shape,energy above the lowest (kcal/mol)
1,C1-S2-C4-C5 -80°; S2-C4-C5-C6 100°; C6-C7-C8-C9 -11°,0.00
2,C1-S2-C4-C5 175°; S2-C4-C5-C6 111°; C6-C7-C8-C9 -179°,0.05
3,C1-S2-C4-C5 -74°; S2-C4-C5-C6 111°; C6-C7-C8-C9 -2°,0.21
4,C1-S2-C4-C5 174°; S2-C4-C5-C6 117°; C6-C7-C8-C9 -177°,0.28

**NCCO[SiH2]c1ccncc1**

conformer,shape,energy above the lowest (kcal/mol)
1,H12-N1-C2-C3 -175°; N1-C2-C3-O4 -60°; C2-C3-O4-Si5 158°; C3-O4-Si5-C6 -57°; O4-Si5-C6-C7 -25°,0.00
2,H12-N1-C2-C3 178°; N1-C2-C3-O4 -63°; C2-C3-O4-Si5 -177°; C3-O4-Si5-C6 60°; O4-Si5-C6-C7 -126°,0.64
3,H12-N1-C2-C3 74°; N1-C2-C3-O4 -64°; C2-C3-O4-Si5 110°; C3-O4-Si5-C6 -104°; O4-Si5-C6-C7 -87°,0.72
4,H12-N1-C2-C3 62°; N1-C2-C3-O4 61°; C2-C3-O4-Si5 -163°; C3-O4-Si5-C6 59°; O4-Si5-C6-C7 -122°,0.80
5,H12-N1-C2-C3 -61°; N1-C2-C3-O4 -58°; C2-C3-O4-Si5 -179°; C3-O4-Si5-C6 62°; O4-Si5-C6-C7 54°,0.85

**C=CCSCC(=O)O**

conformer,shape,energy above the lowest (kcal/mol)
1,C1-C2-C3-S4 -109°; C2-C3-S4-C5 65°; C3-S4-C5-C6 71°; S4-C5-C6-O7 -86°; C5-C6-O8-H16 -177°,0.00
2,C1-C2-C3-S4 -112°; C2-C3-S4-C5 58°; C3-S4-C5-C6 68°; S4-C5-C6-O7 -18°; C5-C6-O8-H16 178°,1.08
3,C1-C2-C3-S4 110°; C2-C3-S4-C5 -61°; C3-S4-C5-C6 81°; S4-C5-C6-O7 -159°; C5-C6-O8-H16 -9°,2.51
4,C1-C2-C3-S4 -113°; C2-C3-S4-C5 -167°; C3-S4-C5-C6 -69°; S4-C5-C6-O7 86°; C5-C6-O8-H16 176°,2.51
5,C1-C2-C3-S4 -116°; C2-C3-S4-C5 72°; C3-S4-C5-C6 -72°; S4-C5-C6-O7 136°; C5-C6-O8-H16 -178°,2.73

**FC(F)c1ccc(CCl)s1**

conformer,shape,energy above the lowest (kcal/mol)
1,F1-C2-C4-C5 -111°; C6-C7-C8-Cl9 -101°,0.00
2,F1-C2-C4-C5 -44°; C6-C7-C8-Cl9 -107°,0.92

**Cc1cccc2[nH]cc(/N=N/c3nnc(NN)s3)c12**

conformer,shape,energy above the lowest (kcal/mol)
1,C8-C9-N10-N11 0°; N10-N11-C12-N13 180°; N14-C15-N16-N17 -13°; C15-N16-N17-H29 -28°,0.00
2,C8-C9-N10-N11 0°; N10-N11-C12-N13 180°; N14-C15-N16-N17 -157°; C15-N16-N17-H29 -83°,1.19
3,C8-C9-N10-N11 2°; N10-N11-C12-N13 24°; N14-C15-N16-N17 13°; C15-N16-N17-H29 -86°,6.08
4,C8-C9-N10-N11 -2°; N10-N11-C12-N13 -12°; N14-C15-N16-N17 158°; C15-N16-N17-H29 146°,6.84